Bond dissociation enthalpy by substituent, calculated (gas phase, 298.15 K, ±2 kJ/mol)

| substituent | molecule | product | bond dissociation enthalpy (kJ/mol) |
| --- | --- | --- | --- |
| H | CC(N)(C#N)[Si](C)(C)C | C[C](N)[Si](C)(C)C + [C]#N | 457.3 |
| trifluoromethyl | C[Si](C)(C)C(N)(C#N)CC(F)(F)F | C[Si](C)(C)[C](N)CC(F)(F)F + [C]#N | 438.6 |
| dimethylphosphino | CP(C)CC(N)(C#N)[Si](C)(C)C | CP(C)C[C](N)[Si](C)(C)C + [C]#N | 449.1 |
| phenoxy | C[Si](C)(C)C(N)(C#N)COc1ccccc1 | C[Si](C)(C)[C](N)COc1ccccc1 + [C]#N | 452.1 |
| bromo | C[Si](C)(C)C(N)(C#N)CBr | C[Si](C)(C)[C](N)CBr + [C]#N | 430.7 |
| propargyl | C#CCCC(N)(C#N)[Si](C)(C)C | C#CCC[C](N)[Si](C)(C)C + [C]#N | 452.4 |
| hydroxymethyl | C[Si](C)(C)C(N)(C#N)CCO | C[Si](C)(C)[C](N)CCO + [C]#N | 448.9 |
| carbamoyl | C[Si](C)(C)C(N)(C#N)CC(N)=O | C[Si](C)(C)[C](N)CC(N)=O + [C]#N | 447.2 |

| substituent | molecule | product | bond dissociation enthalpy (kJ/mol) |
| --- | --- | --- | --- |
| ethyl | CCc1nccc(Cc2ccccc2)n1 | CCc1nc[c]c(Cc2ccccc2)n1 + [H] | 479.0 |
| dimethylamino | CN(C)c1nccc(Cc2ccccc2)n1 | CN(C)c1nc[c]c(Cc2ccccc2)n1 + [H] | 483.4 |
| methylsulfonyl | CS(=O)(=O)c1nccc(Cc2ccccc2)n1 | CS(=O)(=O)c1nc[c]c(Cc2ccccc2)n1 + [H] | 480.4 |
| H | c1ccc(Cc2ccncn2)cc1 | [c]1cncnc1Cc1ccccc1 + [H] | 476.7 |
| methoxymethyl | COCc1nccc(Cc2ccccc2)n1 | COCc1nc[c]c(Cc2ccccc2)n1 + [H] | 478.0 |
| dihydroxyboryl | OB(O)c1nccc(Cc2ccccc2)n1 | OB(O)c1nc[c]c(Cc2ccccc2)n1 + [H] | 479.3 |
| carboxy | O=C(O)c1nccc(Cc2ccccc2)n1 | O=C(O)c1nc[c]c(Cc2ccccc2)n1 + [H] | 481.6 |
| nitro | O=[N+]([O-])c1nccc(Cc2ccccc2)n1 | O=[N+]([O-])c1nc[c]c(Cc2ccccc2)n1 + [H] | 483.1 |
| formyl | O=Cc1nccc(Cc2ccccc2)n1 | O=Cc1nc[c]c(Cc2ccccc2)n1 + [H] | 478.8 |